## Bond dissociation enthalpy by substituent, calculated (gas phase, 298.15 K, from a machine-learned potential, ±2 kJ/mol)

{"substituent": "methylthio", "molecule": "CSc1cccc(NCF)c1", "product": "CSc1c[c]cc(NCF)c1 + [H]", "bond_dissociation_enthalpy_kj_per_mol": 467}
{"substituent": "benzyl", "molecule": "FCNc1cccc(Cc2ccccc2)c1", "product": "FCNc1c[c]cc(Cc2ccccc2)c1 + [H]", "bond_dissociation_enthalpy_kj_per_mol": 471}
{"substituent": "acetyl", "molecule": "CC(=O)c1cccc(NCF)c1", "product": "CC(=O)c1c[c]cc(NCF)c1 + [H]", "bond_dissociation_enthalpy_kj_per_mol": 472}
{"substituent": "carbamoyl", "molecule": "NC(=O)c1cccc(NCF)c1", "product": "NC(=O)c1c[c]cc(NCF)c1 + [H]", "bond_dissociation_enthalpy_kj_per_mol": 472}
{"substituent": "cyano", "molecule": "N#Cc1cccc(NCF)c1", "product": "N#Cc1c[c]cc(NCF)c1 + [H]", "bond_dissociation_enthalpy_kj_per_mol": 474}